## Computed bond dissociation enthalpies (gas phase, 298.15 K, some bonds left out, machine-learned potential, ±0.02 eV)

### Cc1cc2cccc(C(C)C)c2[nH]1

bond,radicals formed,bond dissociation enthalpy (eV)
C-C,C[CH]c1cccc2cc(C)[nH]c12 + [CH3],3.258
C-H,[CH2]c1cc2cccc(C(C)C)c2[nH]1 + [H],3.765
C-H,C[C](C)c1cccc2cc(C)[nH]c12 + [H],3.768
C-H,[CH2]C(C)c1cccc2cc(C)[nH]c12 + [H],4.337
C-C,Cc1cc2ccc[c]c2[nH]1 + C[CH]C,4.378
C-C,[CH3] + CC(C)c1cccc2c[c][nH]c12,4.802
C-H,Cc1cc2cc[c]c(C(C)C)c2[nH]1 + [H],4.866
C-H,Cc1cc2c[c]cc(C(C)C)c2[nH]1 + [H],4.889
C-H,Cc1cc2[c]ccc(C(C)C)c2[nH]1 + [H],4.906
C-H,Cc1[c]c2cccc(C(C)C)c2[nH]1 + [H],5.191

### C=CC([SiH3])S(C)=O

bond,radicals formed,bond dissociation enthalpy (eV)
C-S,C=C[CH][SiH3] + C[S]=O,1.671
C-S,C=CC([SiH3])[S]=O + [CH3],2.358
C-Si,C=C[CH]S(C)=O + [SiH3],3.091
C-H,C=C[C]([SiH3])S(C)=O + [H],3.593
Si-H,C=CC([SiH2])S(C)=O + [H],4.012
C-C,[CH]=C + CS(=O)[CH][SiH3],4.130
C-H,[CH2]S(=O)C([SiH3])C=C + [H],4.382
C-H,C=[C]C([SiH3])S(C)=O + [H],4.624
C-H,[CH]=CC([SiH3])S(C)=O + [H],4.823

### NCC(CC=O)CCO

bond,radicals formed,bond dissociation enthalpy (eV)
C-C,NC[CH]CCO + [CH2]C=O,3.468
C-C,[CH2]N + O=CC[CH]CCO,3.505
C-C,[CH2]C(CN)CCO + [CH]=O,3.608
C-N,[NH2] + [CH2]C(CC=O)CCO,3.741
C-H,NCC(C[C]=O)CCO + [H],3.874
C-H,NCC([CH]C=O)CCO + [H],3.930
C-C,NC[CH]CC=O + [CH2]CO,3.940
C-H,N[CH]C(CC=O)CCO + [H],4.015
C-H,NC[C](CC=O)CCO + [H],4.141
C-O,[CH2]CC(CN)CC=O + [OH],4.144
C-H,NCC(C[CH]O)CC=O + [H],4.191
C-H,NCC([CH]CO)CC=O + [H],4.274
N-H,[NH]CC(CC=O)CCO + [H],4.371
O-H,NCC(CC=O)CC[O] + [H],4.652

### NCNC(=O)OC[N+](=O)[O-]

bond,radicals formed,bond dissociation enthalpy (eV)
C-N,[CH2]OC(=O)NCN + O=[N+][O-],2.579
C-N,[NH2] + [CH2]NC(=O)OC[N+](=O)[O-],3.646
C-O,NCNC([O])=O + [CH2][N+](=O)[O-],3.852
C-H,N[CH]NC(=O)OC[N+](=O)[O-] + [H],4.102
C-N,[CH2]N + [NH]C(=O)OC[N+](=O)[O-],4.116
C-O,NCN[C]=O + [O]C[N+](=O)[O-],4.311
C-H,NCNC(=O)O[CH][N+](=O)[O-] + [H],4.323
N-H,[NH]CNC(=O)OC[N+](=O)[O-] + [H],4.442
C-N,[NH]CN + O=[C]OC[N+](=O)[O-],4.628
N-H,NC[N]C(=O)OC[N+](=O)[O-] + [H],4.765

### CC(C)(C)CC(N)CC1CC1

bond,radicals formed,bond dissociation enthalpy (eV)
C-C,CC(C)(C)C[CH]N + [CH2]C1CC1,3.370
C-C,[CH2]C(C)(C)C + N[CH]CC1CC1,3.481
C-N,CC(C)(C)C[CH]CC1CC1 + [NH2],3.633
C-C,[CH3] + C[C](C)CC(N)CC1CC1,3.660
C-C,C[C](C)C + [CH2]C(N)CC1CC1,3.671
C-H,CC(C)(C)C[C](N)CC1CC1 + [H],3.913
C-H,CC(C)(C)[CH]C(N)CC1CC1 + [H],4.226
C-H,CC(C)(C)CC(N)[CH]C1CC1 + [H],4.247
C-C,[CH2]C(N)CC(C)(C)C + [CH]1CC1,4.269
N-H,CC(C)(C)CC([NH])CC1CC1 + [H],4.318
C-H,[CH2]C(C)(C)CC(N)CC1CC1 + [H],4.434
C-H,CC(C)(C)CC(N)C[C]1CC1 + [H],4.573
C-H,CC(C)(C)CC(N)CC1[CH]C1 + [H],4.711

### O=C(O)CC=Cc1cccc(F)c1

bond,radicals formed,bond dissociation enthalpy (eV)
C-C,O=[C]O + [CH2]C=Cc1cccc(F)c1,3.170
C-H,O=C(O)[CH]C=Cc1cccc(F)c1 + [H],3.346
C-C,[CH2]C(=O)O + [CH]=Cc1cccc(F)c1,4.204
C-H,O=C(O)CC=[C]c1cccc(F)c1 + [H],4.536
C-O,O=[C]CC=Cc1cccc(F)c1 + [OH],4.737
O-H,[O]C(=O)CC=Cc1cccc(F)c1 + [H],4.769
C-H,O=C(O)C[C]=Cc1cccc(F)c1 + [H],4.771
C-H,O=C(O)CC=Cc1c[c]cc(F)c1 + [H],4.901
C-H,O=C(O)CC=Cc1[c]ccc(F)c1 + [H],4.914
C-H,O=C(O)CC=Cc1[c]c(F)ccc1 + [H],4.985
C-H,O=C(O)CC=Cc1cc[c]c(F)c1 + [H],5.010
C-C,[CH]=CCC(=O)O + Fc1c[c]ccc1,5.073
C-F,O=C(O)CC=Cc1c[c]ccc1 + [F],5.487

### CS(=O)C(O)C=CC=O

bond,radicals formed,bond dissociation enthalpy (eV)
C-S,C[S]=O + O=CC=C[CH]O,1.116
C-S,[CH3] + O=CC=CC(O)[S]=O,2.496
C-H,CS(=O)[C](O)C=CC=O + [H],3.127
C-O,CS(=O)[CH]C=CC=O + [OH],3.616
C-H,CS(=O)C(O)C=C[C]=O + [H],3.922
C-C,CS(=O)[CH]O + [CH]=CC=O,4.221
C-C,[CH]=CC(O)S(C)=O + [CH]=O,4.230
C-H,[CH2]S(=O)C(O)C=CC=O + [H],4.438
C-H,CS(=O)C(O)C=[C]C=O + [H],4.813
C-H,CS(=O)C(O)[C]=CC=O + [H],4.829

### C=CCOCC=C

bond,radicals formed,bond dissociation enthalpy (eV)
C-O,[CH2]C=C + C=CC[O],3.067
C-H,C=C[CH]OCC=C + [H],3.484
C-C,[CH]=C + [CH2]OCC=C,4.200
C-H,C=[C]COCC=C + [H],4.728
C-H,[CH]=CCOCC=C + [H],4.824